A relaxed molecule: computed positions (Å); atoms in no particular order

atom x y z
C1 1.038 1.797 -0.723
H2 0.729 1.647 -2.662
O3 -2.209 -1.401 0.739
H4 -0.661 2.000 0.554
H5 0.868 -2.553 2.124
C6 0.795 -2.235 1.084
B7 -1.425 -0.565 0.003
H8 -1.235 0.476 -1.619
O9 0.204 1.557 -1.866
H10 0.869 1.681 1.388
H11 1.941 1.187 -0.781
H12 1.640 -2.675 0.556
H13 -3.037 -1.582 0.285
C14 -0.022 -0.075 0.580
C15 0.263 1.418 0.522
O16 -1.873 -0.118 -1.194
H17 1.316 2.852 -0.692
H18 -0.136 -2.620 0.665
N19 0.934 -0.791 1.036

Bonds of each atom but hydrogen, with their lengths:
C1: O9 1.435, H11 1.091, C15 1.515, H17 1.091
O3: B7 1.362, H13 0.961
C6: H5 1.090, H12 1.089, H18 1.091, N19 1.451
B7: O3 1.362, C14 1.594, O16 1.354
O9: C1 1.435, H2 0.958
C14: B7 1.594, C15 1.521, N19 1.278
C15: C1 1.515, H4 1.092, H10 1.089, C14 1.521
O16: B7 1.354, H8 0.970
N19: C6 1.451, C14 1.278

Double bond: C14=N19

N19=C14 E: C6 and C15 on opposite sides

SMILES: C/N=C(/CCO)B(O)O

Atoms in the order of the SMILES: C6, N19, C14, C15, C1, O9, B7, O16, O3